## Electron affinities of radicals (computed, isolated molecules, 298.15 K, ±0.03 eV)

| radical | anion | electron affinity (eV) |
| --- | --- | --- |
| O=C([CH]C1CO1)SCc1ccc(C(F)(F)F)cc1 | O=C([CH-]C1CO1)SCc1ccc(C(F)(F)F)cc1 | 2.690 |